**Bonds broken and formed (calculated, isolated molecules, 298.15 K, bond dissociation enthalpies in kJ/mol, ±2 kJ/mol)**

COP(=O)(CCCl)OC + BrBr (bromine) → ClCBr + COP(=O)(CBr)OC: ΔH 9 kJ/mol
  broken: C-C in COP(=O)(CCCl)OC 370, Br-Br in BrBr (bromine) 192
  formed: C-Br in ClCBr 270, C-Br in COP(=O)(CBr)OC 283

CC(=O)OC(=O)CC(=O)[SiH3] + F (hydrogen fluoride) → O=C([SiH3])CF + CC(=O)OC=O: ΔH 70 kJ/mol
  broken: C-C in CC(=O)OC(=O)CC(=O)[SiH3] 341, F-H in F (hydrogen fluoride) 570
  formed: C-F in O=C([SiH3])CF 432, C-H in CC(=O)OC=O 409

CC(=O)Nc1ncccc1C + [H][H] (hydrogen) → C (methane) + Cc1cccnc1NC=O: ΔH -34 kJ/mol
  broken: C-C in CC(=O)Nc1ncccc1C 369, H-H in [H][H] (hydrogen) 435
  formed: C-H in C (methane) 438, C-H in Cc1cccnc1NC=O 400